# Computed proton affinities of CSCc1nn[nH]n1 (isolated molecules, 298.15 K, from a machine-learned potential, ±0.5 kcal/mol)

| ion formed | atom | proton affinity (kcal/mol) |
| --- | --- | --- |
| CSCc1n[nH]n[nH+]1 | N | 207.7 |
| C[SH+]Cc1nn[nH]n1 | S | 199.0 |
| CSCc1nn[nH][nH+]1 | N | 193.4 |
| CSCc1n[nH][nH+]n1 | N | 188.7 |